# Reaction enthalpies from bond strengths (calculated, gas phase, 298.15 K, bond dissociation enthalpies in kJ/mol, ±1.9 kJ/mol)

CCC(C)B(O)O + C → CB(O)O + CCCC: ΔH -3 kJ/mol
  broken: B-C in CCC(C)B(O)O 413, C-H in C 438
  formed: B-C in CB(O)O 441, C-H in CCCC 413